# Computed reaction energies (gas phase, 298.15 K, from a machine-learned potential, ±4 kJ/mol)

{"reaction": "Cc1ccc2ccccc2c1C(N)=O + chlorine (ClCl) = Cc1cc(Cl)c2ccccc2c1C(N)=O + hydrogen chloride (Cl)", "heat_of_reaction_kj_per_mol": -122}
{"reaction": "Cc1ccc2nc(CC(O)C(C)(C)C)ccc2c1 + methane (C) = neopentane (CC(C)(C)C) + Cc1ccc2nc(CCO)ccc2c1", "heat_of_reaction_kj_per_mol": 22}